# Calculated deprotonation enthalpies (gas phase, 298.15 K, ±2 kJ/mol)

## CNC(=O)NCC#N

ion formed	atom	deprotonation enthalpy (kJ/mol)
CNC(=O)[N-]CC#N	N	1447
C[N-]C(=O)NCC#N	N	1465
CNC(=O)N[CH-]C#N	C	1487

## CNC(=O)NCC(=O)O

ion formed	atom	deprotonation enthalpy (kJ/mol)
CNC(=O)NCC(=O)[O-]	O	1385
C[N-]C(=O)NCC(=O)O	N	1423
CNC(=O)[N-]CC(=O)O	N	1425
CNC(=O)N[CH-]C(=O)O	C	1489

## CNC(=O)NCO

ion formed	atom	deprotonation enthalpy (kJ/mol)
C[N-]C(=O)NCO	N	1487
CNC(=O)[N-]CO	N	1489
CNC(=O)NC[O-]	O	1493

## CNC(=O)NCc1ccccc1

ion formed	atom	deprotonation enthalpy (kJ/mol)
CNC(=O)[N-]Cc1ccccc1	N	1493
C[N-]C(=O)NCc1ccccc1	N	1498